Conformers, calculated (gas phase, atoms numbered as in the SMILES, hydrogens last, ±0.1 kcal/mol):

**CC(=O)O/C=C/C=C/C=C\CC(=O)O**

| conformer | shape | relative energy (kcal/mol) |
| --- | --- | --- |
| 1 | C1-C2-O4-C5 178°; C2-O4-C5-C6 177°; C5-C6-C7-C8 180°; C7-C8-C9-C10 -180°; C9-C10-C11-C12 -158° | 0.00 |
| 2 | C1-C2-O4-C5 -180°; C2-O4-C5-C6 179°; C5-C6-C7-C8 179°; C7-C8-C9-C10 177°; C9-C10-C11-C12 99° | 0.20 |
| 3 | C1-C2-O4-C5 179°; C2-O4-C5-C6 179°; C5-C6-C7-C8 178°; C7-C8-C9-C10 -35°; C9-C10-C11-C12 -149° | 2.60 |
| 4 | C1-C2-O4-C5 -180°; C2-O4-C5-C6 178°; C5-C6-C7-C8 -31°; C7-C8-C9-C10 -180°; C9-C10-C11-C12 146° | 3.09 |
| 5 | C1-C2-O4-C5 -179°; C2-O4-C5-C6 1°; C5-C6-C7-C8 180°; C7-C8-C9-C10 180°; C9-C10-C11-C12 151° | 3.23 |

**CC(=O)O/C=C/C=C\C=C\CC(=O)O**

| conformer | shape | relative energy (kcal/mol) |
| --- | --- | --- |
| 1 | C1-C2-O4-C5 180°; C2-O4-C5-C6 -180°; C5-C6-C7-C8 -179°; C7-C8-C9-C10 179°; C9-C10-C11-C12 128° | 0.00 |
| 2 | C1-C2-O4-C5 -180°; C2-O4-C5-C6 -180°; C5-C6-C7-C8 180°; C7-C8-C9-C10 -180°; C9-C10-C11-C12 -116° | 0.23 |
| 3 | C1-C2-O4-C5 -180°; C2-O4-C5-C6 180°; C5-C6-C7-C8 179°; C7-C8-C9-C10 -179°; C9-C10-C11-C12 6° | 1.40 |
| 4 | C1-C2-O4-C5 179°; C2-O4-C5-C6 177°; C5-C6-C7-C8 175°; C7-C8-C9-C10 -41°; C9-C10-C11-C12 -120° | 2.38 |
| 5 | C1-C2-O4-C5 -179°; C2-O4-C5-C6 4°; C5-C6-C7-C8 -179°; C7-C8-C9-C10 179°; C9-C10-C11-C12 128° | 2.97 |